# Dissociation curves (computed, gas phase, molecules kept rigid in the shapes that they have in contact, zero with the same shapes far apart, machine-learned potential, ±0.1 kcal/mol)

## C=C/C=N/C#N and OC=O, N···H

distance (Å)	energy (kcal/mol)
1.69	-2.3
1.89	-5.3
2.09	-6.0
2.29	-5.6
2.49	-4.9
2.79	-3.7
3.09	-2.8
3.59	-1.6
4.09	-0.9
5.09	-0.3
6.09	-0.1
8.09	0.0

## C[N+](C)(C)C and C=O, C···O

distance (Å)	energy (kcal/mol)
2.92	-9.1
3.12	-11.1
3.32	-11.5
3.52	-11.2
3.72	-10.6
4.02	-9.3
4.32	-8.2
4.82	-6.5
5.32	-5.3
6.32	-3.7
7.32	-2.7
9.32	-1.6

## C[C@@](N)(O)[SiH3] and CC, Si···C

distance (Å)	energy (kcal/mol)
4.03	-1.1
4.23	-2.0
4.43	-2.2
4.63	-2.1
4.83	-1.8
5.13	-1.4
5.43	-1.0
5.93	-0.6
6.43	-0.3
7.43	-0.1
8.43	-0.1
10.43	0.0

## C[C@@H](Br)C(=O)O and N, H···N

distance (Å)	energy (kcal/mol)
1.34	-4.0
1.54	-11.4
1.74	-13.0
1.94	-12.1
2.14	-10.5
2.44	-7.8
2.74	-5.6
3.24	-3.2
3.74	-1.9
4.74	-0.8
5.74	-0.3
7.74	-0.1

## [SH-] and [SiH4], S···Si

distance (Å)	energy (kcal/mol)
2.44	-9.9
2.64	-13.5
2.84	-14.4
3.04	-13.9
3.24	-12.8
3.54	-10.7
3.84	-8.7
4.34	-6.1
4.84	-4.3
5.84	-2.1
6.84	-1.3
8.84	-0.7

## O/N=C(/F)CCl and CCO, H···O

distance (Å)	energy (kcal/mol)
1.35	-1.9
1.55	-8.8
1.75	-10.2
1.95	-9.4
2.15	-8.1
2.45	-6.0
2.75	-4.3
3.25	-2.5
3.75	-1.6
4.75	-0.7
5.75	-0.3
7.75	-0.1